Calculated tautomers (isolated molecules, 298.15 K, ±2 kJ/mol)

{"tautomer_a": "COc1ccc(C2CCC(=C(C)O)C2)cc1", "tautomer_b": "COc1ccc(C2CCC(C(C)=O)C2)cc1", "delta_h_a_to_b_kj_per_mol": -39, "delta_g_a_to_b_kj_per_mol": -37, "b_at_equilibrium": ">99"}
{"tautomer_a": "C=C(O)C1CCC(c2ccc(OC)cc2)C1", "tautomer_b": "COc1ccc(C2CCC(C(C)=O)C2)cc1", "delta_h_a_to_b_kj_per_mol": -51, "delta_g_a_to_b_kj_per_mol": -52, "b_at_equilibrium": ">99"}
{"tautomer_a": "CP(C)C1CCC(=CO)C1", "tautomer_b": "CP(C)C1CCC(C=O)C1", "delta_h_a_to_b_kj_per_mol": -30, "delta_g_a_to_b_kj_per_mol": -31, "b_at_equilibrium": ">99"}
{"tautomer_a": "CSC1CCC(=C(C)O)C1", "tautomer_b": "CSC1CCC(C(C)=O)C1", "delta_h_a_to_b_kj_per_mol": -40, "delta_g_a_to_b_kj_per_mol": -34, "b_at_equilibrium": ">99"}
{"tautomer_a": "C=C(O)C1CCC(SC)C1", "tautomer_b": "CSC1CCC(C(C)=O)C1", "delta_h_a_to_b_kj_per_mol": -51, "delta_g_a_to_b_kj_per_mol": -49, "b_at_equilibrium": ">99"}
{"tautomer_a": "C=C(O)CC1CCC(SC)C1", "tautomer_b": "CSC1CCC(CC(C)=O)C1", "delta_h_a_to_b_kj_per_mol": -52, "delta_g_a_to_b_kj_per_mol": -54, "b_at_equilibrium": ">99"}
{"tautomer_a": "CSC1CCC(C=C(C)O)C1", "tautomer_b": "CSC1CCC(CC(C)=O)C1", "delta_h_a_to_b_kj_per_mol": -46, "delta_g_a_to_b_kj_per_mol": -47, "b_at_equilibrium": ">99"}
{"tautomer_a": "N#CC1CCC(C(=N)O)C1", "tautomer_b": "N#CC1CCC(C(N)=O)C1", "delta_h_a_to_b_kj_per_mol": -52, "delta_g_a_to_b_kj_per_mol": -54, "b_at_equilibrium": ">99"}
{"tautomer_a": "N#CC1CCC(=C(N)O)C1", "tautomer_b": "N#CC1CCC(C(N)=O)C1", "delta_h_a_to_b_kj_per_mol": -93, "delta_g_a_to_b_kj_per_mol": -93, "b_at_equilibrium": ">99"}
{"tautomer_a": "N#Cc1ccc(C2CCC(=CO)C2)cc1", "tautomer_b": "N#Cc1ccc(C2CCC(C=O)C2)cc1", "delta_h_a_to_b_kj_per_mol": -33, "delta_g_a_to_b_kj_per_mol": -32, "b_at_equilibrium": ">99"}
{"tautomer_a": "N=C(O)C1CCC(C(=O)O)C1", "tautomer_b": "NC(=O)C1CCC(C(=O)O)C1", "delta_h_a_to_b_kj_per_mol": -55, "delta_g_a_to_b_kj_per_mol": -54, "b_at_equilibrium": ">99"}
{"tautomer_a": "NC(=O)C1CCC(=C(O)O)C1", "tautomer_b": "NC(=O)C1CCC(C(=O)O)C1", "delta_h_a_to_b_kj_per_mol": -110, "delta_g_a_to_b_kj_per_mol": -102, "b_at_equilibrium": ">99"}
{"tautomer_a": "N=C(O)C1CCC(=C(O)O)C1", "tautomer_b": "NC(=O)C1CCC(C(=O)O)C1", "delta_h_a_to_b_kj_per_mol": -155, "delta_g_a_to_b_kj_per_mol": -152, "b_at_equilibrium": ">99"}
{"tautomer_a": "NC(O)=C1CCC(C(=O)O)C1", "tautomer_b": "NC(=O)C1CCC(C(=O)O)C1", "delta_h_a_to_b_kj_per_mol": -100, "delta_g_a_to_b_kj_per_mol": -97, "b_at_equilibrium": ">99"}
{"tautomer_a": "N=C(O)C1CCC(C(F)(F)F)C1", "tautomer_b": "NC(=O)C1CCC(C(F)(F)F)C1", "delta_h_a_to_b_kj_per_mol": -49, "delta_g_a_to_b_kj_per_mol": -52, "b_at_equilibrium": ">99"}
{"tautomer_a": "NC(O)=C1CCC(C(F)(F)F)C1", "tautomer_b": "NC(=O)C1CCC(C(F)(F)F)C1", "delta_h_a_to_b_kj_per_mol": -91, "delta_g_a_to_b_kj_per_mol": -92, "b_at_equilibrium": ">99"}